Conformers (computed, isolated molecules, atoms numbered as in the SMILES, hydrogens last, machine-learned potential, ±0.4 kJ/mol)

CC#C/C=C/C=C/N:

conformer: shape, relative energy (kJ/mol)
1: C4-C5-C6-C7 -180°; C6-C7-N8-H16 19°, 0.00
2: C4-C5-C6-C7 30°; C6-C7-N8-H16 -147°, 13.07

CC#C/C=C/C=C\N:

1: C4-C5-C6-C7 -179°; C6-C7-N8-H16 156°, 0.00
2: C4-C5-C6-C7 28°; C6-C7-N8-H16 155°, 5.79

CC#C/C=C\C=C/N:

1: C4-C5-C6-C7 -179°; C6-C7-N8-H16 22°, 0.00
2: C4-C5-C6-C7 38°; C6-C7-N8-H16 -168°, 6.33

CC#C/C=C/C=C/OC:

1: C4-C5-C6-C7 180°; C6-C7-O8-C9 0°, 0.00
2: C4-C5-C6-C7 180°; C6-C7-O8-C9 173°, 8.04
3: C4-C5-C6-C7 34°; C6-C7-O8-C9 2°, 13.51
4: C4-C5-C6-C7 -32°; C6-C7-O8-C9 165°, 21.23

CC#C/C=C/C=C\OC:

1: C4-C5-C6-C7 180°; C6-C7-O8-C9 170°, 0.00
2: C4-C5-C6-C7 0°; C6-C7-O8-C9 179°, 7.43
3: C4-C5-C6-C7 -180°; C6-C7-O8-C9 0°, 10.56
4: C4-C5-C6-C7 44°; C6-C7-O8-C9 25°, 25.07

CC#C/C=C\C=C/OC:

1: C4-C5-C6-C7 -179°; C6-C7-O8-C9 -174°, 0.00
2: C4-C5-C6-C7 -180°; C6-C7-O8-C9 -1°, 11.49
3: C4-C5-C6-C7 -179°; C6-C7-O8-C9 0°, 11.50
4: C4-C5-C6-C7 44°; C6-C7-O8-C9 -155°, 21.27
5: C4-C5-C6-C7 -44°; C6-C7-O8-C9 155°, 21.30